**Calculated conformers (gas phase, atoms numbered as in the SMILES, hydrogens last, from a machine-learned potential, ±0.4 kJ/mol)**

**O=C1OC[C@H](Br)[C@H]1c1ccco1**

| conformer | shape | ΔE (kJ/mol) |
| --- | --- | --- |
| 1 | C5-C7-C8-C9 -128° | 0.0 |
| 2 | C5-C7-C8-C9 120° | 0.9 |
| 3 | C5-C7-C8-C9 102° | 3.4 |

**O=C(O)[C@@H]1COC(=O)[C@H]1Cl**

| conformer | shape | ΔE (kJ/mol) |
| --- | --- | --- |
| 1 | O1-C2-O3-H11 0°; O1-C2-C4-C5 81° | 0.0 |
| 2 | O1-C2-O3-H11 0°; O1-C2-C4-C5 110° | 0.3 |
| 3 | O1-C2-O3-H11 0°; O1-C2-C4-C5 -16° | 1.9 |
| 4 | O1-C2-O3-H11 -1°; O1-C2-C4-C5 -24° | 6.1 |
| 5 | O1-C2-O3-H11 177°; O1-C2-C4-C5 -8° | 14.2 |